Calculated conformers (isolated molecules, atoms numbered as in the SMILES, hydrogens last, ±0.004 eV)

C[Si](C)(C)CN(CNC(=O)Nc1ncns1)c1oncc1/C=N/O

conformer  shape                                                                                                                        relative energy (eV)
1          C1-Si2-C5-N6 74°; Si2-C5-N6-C7 168°; C5-N6-C7-N8 -174°; N6-C7-N8-C9 76°; C7-N8-C9-O10 13°; hydrogen bond N8-H···N13 1.93 Å   0.000
2          C1-Si2-C5-N6 70°; Si2-C5-N6-C7 -82°; C5-N6-C7-N8 166°; N6-C7-N8-C9 -75°; C7-N8-C9-O10 -11°; hydrogen bond N8-H···N13 1.93 Å  0.035
3          C1-Si2-C5-N6 -81°; Si2-C5-N6-C7 44°; C5-N6-C7-N8 103°; N6-C7-N8-C9 -70°; C7-N8-C9-O10 -11°                                   0.037
4          C1-Si2-C5-N6 180°; Si2-C5-N6-C7 97°; C5-N6-C7-N8 93°; N6-C7-N8-C9 150°; C7-N8-C9-O10 4°; hydrogen bond N8-H···N13 1.95 Å     0.128
5          C1-Si2-C5-N6 -106°; Si2-C5-N6-C7 -106°; C5-N6-C7-N8 98°; N6-C7-N8-C9 143°; C7-N8-C9-O10 13°                                  0.175

C[Si](C)(C)CN(CNC(=O)Nc1ncns1)c1oncc1/C=N\O

conformer  shape                                                                                                                        relative energy (eV)
1          C1-Si2-C5-N6 67°; Si2-C5-N6-C7 82°; C5-N6-C7-N8 73°; N6-C7-N8-C9 -97°; C7-N8-C9-O10 -4°                                      0.000
2          C1-Si2-C5-N6 -127°; Si2-C5-N6-C7 85°; C5-N6-C7-N8 83°; N6-C7-N8-C9 -96°; C7-N8-C9-O10 -9°                                    0.153
3          C1-Si2-C5-N6 -57°; Si2-C5-N6-C7 87°; C5-N6-C7-N8 117°; N6-C7-N8-C9 -69°; C7-N8-C9-O10 -13°; hydrogen bond N8-H···N13 1.95 Å  0.161
4          C1-Si2-C5-N6 -45°; Si2-C5-N6-C7 -76°; C5-N6-C7-N8 173°; N6-C7-N8-C9 92°; C7-N8-C9-O10 11°; hydrogen bond N8-H···N13 1.95 Å   0.194